## Computed conformers of FC[P@H]Cc1ccc(C(F)(F)F)cc1 (gas phase, atoms numbered as in the SMILES, hydrogens last, ±0.4 kJ/mol)

conformer: shape, ΔE (kJ/mol)
- 1: F1-C2-P3-C4 47°; C2-P3-C4-C5 70°; P3-C4-C5-C6 -99°; C7-C8-C9-F10 -88°, 0.0
- 2: F1-C2-P3-C4 49°; C2-P3-C4-C5 -162°; P3-C4-C5-C6 97°; C7-C8-C9-F10 -18°, 4.4
- 3: F1-C2-P3-C4 49°; C2-P3-C4-C5 -162°; P3-C4-C5-C6 95°; C7-C8-C9-F10 53°, 4.4
- 4: F1-C2-P3-C4 -72°; C2-P3-C4-C5 -48°; P3-C4-C5-C6 94°; C7-C8-C9-F10 -30°, 6.0